Deprotonation enthalpies (computed, isolated molecules, 298.15 K, from a machine-learned potential, ±0.5 kcal/mol)

COC(=O)CC(O)CCO:

| ion formed | atom | deprotonation enthalpy (kcal/mol) |
| --- | --- | --- |
| COC(=O)CC([O-])CCO | O | 356.4 |
| COC(=O)[CH-]C(O)CCO | C | 358.0 |
| COC(=O)CC(O)CC[O-] | O | 359.5 |

COC(=O)CC(O)[Si](C)(C)C:

| ion formed | atom | deprotonation enthalpy (kcal/mol) |
| --- | --- | --- |
| COC(=O)[CH-]C(O)[Si](C)(C)C | C | 361.5 |
| COC(=O)CC([O-])[Si](C)(C)C | O | 367.5 |

COC(=O)CC(O)c1ccc(C)cc1:

| ion formed | atom | deprotonation enthalpy (kcal/mol) |
| --- | --- | --- |
| COC(=O)[CH-]C(O)c1ccc(C)cc1 | C | 361.0 |
| COC(=O)CC([O-])c1ccc(C)cc1 | O | 364.2 |

COC(=O)CCO:

| ion formed | atom | deprotonation enthalpy (kcal/mol) |
| --- | --- | --- |
| COC(=O)[CH-]CO | C | 365.4 |
| COC(=O)CC[O-] | O | 371.2 |

COC(O)CC(C)C:

| ion formed | atom | deprotonation enthalpy (kcal/mol) |
| --- | --- | --- |
| COC([O-])CC(C)C | O | 363.7 |

COC(O)CC1CC1:

| ion formed | atom | deprotonation enthalpy (kcal/mol) |
| --- | --- | --- |
| COC([O-])CC1CC1 | O | 364.6 |